Isomers of C8H13BO4 (computed, isolated molecules, 298.15 K, ±0.2 kcal/mol):

isomer: ΔH relative to the lowest isomer listed (kcal/mol)
- C=C[C@@H](OC/C=C/B(O)O)[C@@H]1CO1: 1.2
- C=C[C@@H](OC/C=C\B(O)O)[C@@H]1CO1: 3.3
- C=C[C@@H](OC/C=C/B(O)O)[C@H]1CO1: 1.6
- C=C[C@@H](OC/C=C\B(O)O)[C@H]1CO1: 0.0